Tautomers, computed (gas phase, 298.15 K, ±0.018 eV)

tautomer A: tautomer B | ΔH (A to B) (eV) | ΔG (A to B) (eV)
- COC(=O)N=C(N)S: COC(=O)NC(N)=S | -0.548 | -0.531
- COC(O)=NC(N)=S: COC(=O)NC(N)=S | -0.532 | -0.552
- COC(=O)NC(=N)S: COC(=O)NC(N)=S | -0.655 | -0.621
- COC(O)=NC(=N)S: COC(=O)NC(N)=S | -0.955 | -0.971
- O=[N+]([O-])OOC(O)=CF: O=C(CF)OO[N+](=O)[O-] | -0.942 | -0.947
- O=NOC=C(O)O: O=NOCC(=O)O | -1.023 | -1.007
- COCC1CCCC1=O: COCC1CCC=C1O | 0.409 | 0.431
- COCC1=C(O)CCC1: COCC1CCC=C1O | 0.035 | 0.061
- N=C(CO)C(O)=NCF: NC(C=O)C(=O)NCF | -0.685 | -0.677
- N=C(C=O)C(O)NCF: NC(C=O)C(=O)NCF | -1.019 | -1.030
- N=C(CO)C(=O)NCF: NC(C=O)C(=O)NCF | -0.191 | -0.176
- NC(=CO)C(O)=NCF: NC(C=O)C(=O)NCF | -0.509 | -0.540